Calculated electron affinities of radicals (isolated molecules, 298.15 K, ±0.017 eV)

{"radical": "[O]CN1CC1", "anion": "[O-]CN1CC1", "electron_affinity_ev": 2.178}